# Geometry, calculated (gas phase, Å, at the energy minimum)

19
C6H8O4S
H -2.6335 3.9412 0.4624
H 2.9947 -3.9546 -1.5445
H -0.7645 0.4777 -1.4218
O 0.9683 -1.4226 -1.0684
O 2.4147 -2.3662 0.3970
C 1.9338 -2.3311 -0.6967
H -1.3409 3.5642 1.6360
C -2.1649 3.1636 1.0549
C 0.5531 -0.5382 -0.1170
H 2.6534 -2.6164 -2.6697
O -1.6700 2.2159 0.1085
H 1.3569 -3.7072 -2.2073
C 2.2617 -3.2189 -1.8526
O -0.4171 1.3386 1.7613
S -3.4284 2.5087 2.1536
C -0.3477 0.3916 -0.4307
H -2.5754 1.8678 2.9591
C -0.7834 1.3307 0.6107
H 0.9892 -0.6447 0.8652
SMILES: CC(=O)O/C=C/C(=O)OCS